# Calculated electron affinities of radicals (isolated molecules, 298.15 K, ±0.5 kcal/mol)

| radical | anion | electron affinity (kcal/mol) |
| --- | --- | --- |
| [O]C(=O)c1nc(C2CC2)cs1 | O=C([O-])c1nc(C2CC2)cs1 | 90.4 |
| [O]C(=O)c1nc(Cl)cs1 | O=C([O-])c1nc(Cl)cs1 | 96.9 |